Calculated conformers of C#C[C@@]12CCCC[C@@H]1C[C@H](C=C)N(/C=N\C1CC1)CC2 (gas phase, atoms numbered as in the SMILES, hydrogens last, ±0.1 kcal/mol)

conformer  shape                                                                                                                   energy above the lowest (kcal/mol)
1          C9-C10-C11-C12 -155°; C10-N13-C14-N15 34°; C14-N15-C16-C17 173°; C2 on C3 axial; C20 on C3 equatorial; C9 on C8 axial   0.00
2          C9-C10-C11-C12 122°; C10-N13-C14-N15 54°; C14-N15-C16-C17 168°; C2 on C3 axial; C20 on C3 equatorial; C9 on C8 axial    0.25
3          C9-C10-C11-C12 111°; C10-N13-C14-N15 -165°; C14-N15-C16-C17 169°; C2 on C3 axial; C20 on C3 equatorial; C9 on C8 axial  0.41
4          C9-C10-C11-C12 8°; C10-N13-C14-N15 -161°; C14-N15-C16-C17 170°                                                          2.57